# Geometry, computed (isolated molecules, Å, at the energy minimum)

## C(=C\Oc1ccccc1)/OCOc1ccccc1, C15H14O3

Rotational constants (GHz): 0.734, 0.208, 0.172

32
C15H14O3
H -0.17 -1.76 -0.42
H 0.37 -0.29 -3.77
C 0.30 3.50 -2.64
H 1.29 1.64 -3.00
C -0.64 1.37 -2.07
H -2.71 3.87 -1.14
C -0.53 -1.71 4.51
O -0.65 -0.00 -2.01
C -1.84 3.38 -1.56
C -0.73 -0.83 3.45
H -2.55 1.39 -1.12
C 0.29 -2.82 4.32
C 0.89 -1.78 -0.25
C -0.82 4.15 -2.12
C 1.81 -1.24 -1.04
C 0.67 -2.17 2.05
H 1.52 -3.92 2.93
H 2.86 -1.25 -0.77
H -1.00 -1.52 5.46
H -1.35 0.05 3.59
C 0.30 -0.70 -2.76
C 0.89 -3.06 3.10
H -0.04 -1.73 -2.77
H -0.88 5.22 -2.13
C 0.40 2.12 -2.62
O 1.60 -0.63 -2.24
H -0.27 -0.34 1.41
O 1.32 -2.47 0.87
C -0.13 -1.05 2.22
H 1.10 4.08 -3.07
C -1.76 2.00 -1.54
H 0.45 -3.51 5.14

## C(=C\c1ccccc1)/OCc1ccco1, C13H12O2

Rotational constants (GHz): 1.202, 0.314, 0.267

27
C13H12O2
C -0.83 -3.31 -0.60
H -0.59 -3.85 -2.77
H 1.62 1.63 2.36
C 1.45 3.12 -1.19
C -1.82 -1.88 1.35
H 1.39 3.55 -2.18
H -2.34 -2.63 1.94
H 1.01 -0.50 2.30
C 2.39 3.10 1.02
C -1.04 -3.24 -2.01
C -1.61 -2.34 -0.05
H -0.03 1.63 -1.59
C 0.71 1.46 0.42
H -0.17 -3.97 -0.06
H -2.41 -1.84 -3.08
O -2.30 -1.68 -1.02
C 0.12 -0.57 1.68
H -1.01 0.18 0.07
O -0.61 -1.66 2.05
C 2.33 3.65 -0.25
C 0.65 2.04 -0.85
C -0.15 0.31 0.72
H 2.96 4.49 -0.51
C 1.58 2.02 1.36
H -2.43 -0.97 1.33
C -1.94 -2.25 -2.21
H 3.06 3.52 1.76

## C(=C/c1ccco1)/OCc1ccncc1, C12H11NO2

Rotational constants (GHz): 1.381, 0.293, 0.268

26
C12H11NO2
O 0.25 0.16 1.46
C -0.86 -4.44 -0.01
C -1.65 -1.16 1.02
H 1.21 -2.08 0.90
H -2.73 -1.22 1.00
N 0.56 3.03 -2.68
C 0.71 3.39 -0.31
H 0.74 4.89 -1.84
C 0.68 3.83 -1.62
H 0.42 0.10 -1.01
C 0.43 -4.07 0.19
C 0.69 1.50 1.35
O -1.70 -3.42 0.29
H -1.33 -5.35 -0.34
C -1.10 0.01 1.36
H 0.80 4.10 0.50
C 0.39 -2.71 0.63
H 1.72 1.50 1.70
H 0.11 2.14 2.02
C 0.63 2.02 -0.06
H -1.69 0.88 1.58
H 1.30 -4.68 0.03
C 0.50 1.17 -1.15
C -0.93 -2.36 0.68
H 0.38 1.07 -3.29
C 0.47 1.72 -2.43

## C(=C\c1ccco1)/OCc1ccncc1, C12H11NO2

Rotational constants (GHz): 1.162, 0.305, 0.273

26
C12H11NO2
H 2.05 -2.44 -4.33
C 0.20 0.07 2.96
H 1.79 -2.31 -1.60
H -0.06 -0.98 0.04
O -2.27 0.63 0.25
H -1.77 -0.96 1.46
H -0.64 2.50 0.78
C -0.09 1.96 1.54
H 1.47 3.42 1.71
H -0.10 -0.89 3.35
C 1.37 0.67 3.42
C -0.53 -0.63 -0.86
N 1.82 1.85 2.98
C 1.31 -1.91 -3.76
H -2.65 0.39 2.19
C 1.17 -1.84 -2.34
C -0.55 0.73 1.99
C 1.09 2.47 2.06
H -0.01 -0.92 -5.27
C 0.30 -1.17 -4.27
O -0.46 -0.63 -3.27
C 0.09 -1.05 -2.10
H 1.98 0.17 4.17
C -1.85 0.13 1.50
C -1.60 0.18 -0.84
H -2.05 0.56 -1.75

## C(=C\c1cccs1)/OCc1ccccc1, C13H12OS

Rotational constants (GHz): 1.058, 0.265, 0.237

27
C13H12OS
C -1.01 -1.37 -2.07
C -1.99 -0.67 -2.77
C -1.69 0.57 -3.32
C 0.27 -0.85 -1.92
H 1.90 -2.23 -1.92
H 2.76 0.26 1.06
C 0.39 0.39 2.43
O 2.30 -0.84 -0.55
H 0.87 -2.33 -0.49
H -2.98 -1.09 -2.89
H -1.74 0.12 2.53
C 1.92 -0.24 0.60
S 1.59 1.10 3.46
H -0.14 -0.71 0.66
H -1.72 1.35 4.86
C 0.42 1.54 4.63
C 0.56 0.40 -2.47
H 1.55 0.82 -2.34
C 1.33 -1.64 -1.21
C -0.84 1.16 4.26
C -0.42 1.11 -3.16
H -0.18 2.08 -3.58
C -0.85 0.50 3.00
H -1.25 -2.34 -1.64
H -2.45 1.12 -3.85
C 0.70 -0.25 1.16
H 0.72 2.06 5.52

## C(=C/c1ccncc1)/OCc1ccccc1, C14H13NO

Rotational constants (GHz): 1.448, 0.217, 0.212

29
C14H13NO
O -0.92 0.86 -0.17
H -1.51 -2.60 3.28
C 0.29 0.53 -3.61
H 1.63 0.63 -0.50
C 2.65 -0.06 -2.27
H -0.58 1.39 1.99
C 2.56 -0.28 -3.64
C -1.08 -0.67 2.41
H 3.40 -0.69 -4.18
H -1.49 -0.92 -1.04
C -0.45 0.94 4.08
H -0.15 1.94 4.35
C 1.38 0.02 -4.31
C -0.94 -1.17 4.76
H 3.56 -0.29 -1.74
C -1.27 -0.44 -0.10
C -0.79 1.36 -1.50
C -1.36 -1.13 1.05
C -0.69 0.63 2.75
H 1.30 -0.16 -5.37
C -1.21 -1.58 3.47
C 1.57 0.47 -1.57
C 0.38 0.76 -2.24
N -0.57 0.07 5.09
H -1.67 -2.16 0.95
H -1.04 -1.87 5.58
H -0.63 0.75 -4.12
H -0.66 2.44 -1.37
H -1.71 1.19 -2.05